# Computed conformers (isolated molecules, atoms numbered as in the SMILES, hydrogens last, ±0.1 kcal/mol)

## CC(C)(C)[C@@H]1C(=O)OC[C@H]1CC(=O)O

conformer: shape, relative energy (kcal/mol)
1: C1-C2-C5-C6 61°; C9-C10-C11-C12 -69°; C10-C11-C12-O13 -1°; C11-C12-O14-H30 180°, 0.00
2: C1-C2-C5-C6 -71°; C9-C10-C11-C12 -63°; C10-C11-C12-O13 0°; C11-C12-O14-H30 -180°, 0.14
3: C1-C2-C5-C6 61°; C9-C10-C11-C12 -176°; C10-C11-C12-O13 15°; C11-C12-O14-H30 -178°, 0.51

## C#CCCOC(=O)CC

1: C2-C3-C4-O5 -174°; C3-C4-O5-C6 -81°; C4-O5-C6-O7 0°; O5-C6-C8-C9 180°, 0.00
2: C2-C3-C4-O5 -180°; C3-C4-O5-C6 179°; C4-O5-C6-O7 0°; O5-C6-C8-C9 -180°, 0.23
3: C2-C3-C4-O5 60°; C3-C4-O5-C6 79°; C4-O5-C6-O7 0°; O5-C6-C8-C9 -177°, 0.26
4: C2-C3-C4-O5 -66°; C3-C4-O5-C6 177°; C4-O5-C6-O7 0°; O5-C6-C8-C9 180°, 0.61
5: C2-C3-C4-O5 174°; C3-C4-O5-C6 81°; C4-O5-C6-O7 0°; O5-C6-C8-C9 80°, 0.79

## C#Cc1cc(OC)c(OC)cc1F

1: C4-C5-O6-C7 0°; C5-C8-O9-C10 -180°, 0.00
2: C4-C5-O6-C7 -108°; C5-C8-O9-C10 179°, 1.40
3: C4-C5-O6-C7 -2°; C5-C8-O9-C10 70°, 1.98
4: C4-C5-O6-C7 106°; C5-C8-O9-C10 -50°, 3.38